Calculated reaction enthalpies from bond strengths (gas phase, 298.15 K, bond dissociation enthalpies in kcal/mol, machine-learned potential, ±0.5 kcal/mol):

CN(C)COc1ccccc1 + [H][H] (hydrogen) -> CN(C)C (trimethylamine) + Oc1ccccc1 (phenol)
Broken: C-O in CN(C)COc1ccccc1 62.8, H-H in [H][H] (hydrogen) 104.1
Formed: C-H in CN(C)C (trimethylamine) 92.4, O-H in Oc1ccccc1 (phenol) 87.6
ΔH = 166.9 - 180.0 = -13.1 kcal/mol